Calculated proton affinities (gas phase, 298.15 K, machine-learned potential, ±0.7 kcal/mol)

**COC(=O)C1CSCC(P(C)C)C1**

{"ion_formed": "COC(=O)C1CSCC([PH+](C)C)C1", "atom": "P", "proton_affinity_kcal_per_mol": 232.1}
{"ion_formed": "COC(=O)C1C[SH+]CC(P(C)C)C1", "atom": "S", "proton_affinity_kcal_per_mol": 211.2}

**COC(=O)C1Cc2ccccc2N(CSc2noc(C)c2F)CO1**

{"ion_formed": "COC(=O)C1Cc2ccccc2[NH+](CSc2noc(C)c2F)CO1", "atom": "N", "proton_affinity_kcal_per_mol": 229.1}
{"ion_formed": "COC(=O)C1Cc2ccccc2N(CSc2[nH+]oc(C)c2F)CO1", "atom": "N", "proton_affinity_kcal_per_mol": 226.0}
{"ion_formed": "COC(=O)C1Cc2ccccc2N(CSc2noc(C)c2F)C[OH+]1", "atom": "O", "proton_affinity_kcal_per_mol": 218.4}
{"ion_formed": "COC(=[OH+])C1Cc2ccccc2N(CSc2noc(C)c2F)CO1", "atom": "O", "proton_affinity_kcal_per_mol": 216.2}

**COC(=O)C1NC(C)(C(=O)Nc2ncon2)SCCC1C**

{"ion_formed": "COC(=O)C1[NH2+]C(C)(C(=O)Nc2ncon2)SCCC1C", "atom": "N", "proton_affinity_kcal_per_mol": 227.5}
{"ion_formed": "COC(=O)C1NC(C)(C(=[OH+])Nc2ncon2)SCCC1C", "atom": "O", "proton_affinity_kcal_per_mol": 224.8}
{"ion_formed": "COC(=O)C1NC(C)(C(=O)Nc2nco[nH+]2)SCCC1C", "atom": "N", "proton_affinity_kcal_per_mol": 222.5}
{"ion_formed": "COC(=O)C1NC(C)(C(=O)Nc2noc[nH+]2)SCCC1C", "atom": "N", "proton_affinity_kcal_per_mol": 215.1}
{"ion_formed": "COC(=O)C1NC(C)(C(=O)Nc2ncon2)[SH+]CCC1C", "atom": "S", "proton_affinity_kcal_per_mol": 206.8}